Conformers (computed, gas phase, atoms numbered as in the SMILES, hydrogens last, ±0.1 kcal/mol):

O=C(O)[C@H]1C[C@H](C(F)(F)F)C(=O)O1

conformer	shape	ΔE (kcal/mol)
1	O1-C2-O3-H14 0°; O1-C2-C4-C5 -81°; C5-C6-C7-F8 56°	0.00
2	O1-C2-O3-H14 1°; O1-C2-C4-C5 96°; C5-C6-C7-F8 -63°	0.54
3	O1-C2-O3-H14 1°; O1-C2-C4-C5 -94°; C5-C6-C7-F8 -56°	1.41
4	O1-C2-O3-H14 -180°; O1-C2-C4-C5 59°; C5-C6-C7-F8 -56°	1.61

O=C(O)[C@H]1C[C@@H](C(F)(F)F)C(=O)O1

conformer	shape	ΔE (kcal/mol)
1	O1-C2-O3-H14 179°; O1-C2-C4-C5 64°; C5-C6-C7-F8 -57°	0.00
2	O1-C2-O3-H14 1°; O1-C2-C4-C5 -98°; C5-C6-C7-F8 62°	0.03
3	O1-C2-O3-H14 -1°; O1-C2-C4-C5 30°; C5-C6-C7-F8 -56°	0.36
4	O1-C2-O3-H14 -175°; O1-C2-C4-C5 -76°; C5-C6-C7-F8 -56°	6.60

COC[C@H](Br)N(C)C

conformer	shape	ΔE (kcal/mol)
1	C1-O2-C3-C4 65°; O2-C3-C4-Br5 173°; C3-C4-N6-C7 -176°	0.00
2	C1-O2-C3-C4 176°; O2-C3-C4-Br5 -179°; C3-C4-N6-C7 -176°	0.18
3	C1-O2-C3-C4 -87°; O2-C3-C4-Br5 -167°; C3-C4-N6-C7 -168°	0.50
4	C1-O2-C3-C4 175°; O2-C3-C4-Br5 -74°; C3-C4-N6-C7 55°	1.40
5	C1-O2-C3-C4 -172°; O2-C3-C4-Br5 62°; C3-C4-N6-C7 61°	2.22

COP(OC)OCB(O)O

conformer	shape	ΔE (kcal/mol)
1	C1-O2-P3-O4 -82°; O2-P3-O4-C5 178°; O2-P3-O6-C7 -90°; P3-O6-C7-B8 97°; O6-C7-B8-O9 -22°; hydrogen bond O9-H···O2 1.92 Å	0.00
2	C1-O2-P3-O4 -49°; O2-P3-O4-C5 -89°; O2-P3-O6-C7 -177°; P3-O6-C7-B8 -163°; O6-C7-B8-O9 6°; hydrogen bond O9-H···O6 2.16 Å	1.89
3	C1-O2-P3-O4 177°; O2-P3-O4-C5 -177°; O2-P3-O6-C7 -47°; P3-O6-C7-B8 -167°; O6-C7-B8-O9 -179°; hydrogen bond O10-H···O6 2.16 Å	2.38
4	C1-O2-P3-O4 -47°; O2-P3-O4-C5 174°; O2-P3-O6-C7 89°; P3-O6-C7-B8 148°; O6-C7-B8-O9 167°	5.87
5	C1-O2-P3-O4 -180°; O2-P3-O4-C5 80°; O2-P3-O6-C7 -158°; P3-O6-C7-B8 76°; O6-C7-B8-O9 7°	8.72

CO/C(CCl)=N\CCN

conformer	shape	ΔE (kcal/mol)
1	C1-O2-C3-C4 -15°; O2-C3-C4-Cl5 -70°; C3-N6-C7-C8 179°; N6-C7-C8-N9 62°; C7-C8-N9-H19 -176°	0.00
2	C1-O2-C3-C4 -12°; O2-C3-C4-Cl5 -72°; C3-N6-C7-C8 179°; N6-C7-C8-N9 -61°; C7-C8-N9-H19 -63°	0.17
3	C1-O2-C3-C4 -15°; O2-C3-C4-Cl5 -70°; C3-N6-C7-C8 -174°; N6-C7-C8-N9 60°; C7-C8-N9-H19 62°	0.27
4	C1-O2-C3-C4 -14°; O2-C3-C4-Cl5 -71°; C3-N6-C7-C8 178°; N6-C7-C8-N9 180°; C7-C8-N9-H19 -174°	1.42
5	C1-O2-C3-C4 -16°; O2-C3-C4-Cl5 -70°; C3-N6-C7-C8 -87°; N6-C7-C8-N9 -176°; C7-C8-N9-H19 60°	1.60

CN(C)[C@H]1SCC[C@H]2[C@H]1CCS[C@]2(/C=N/c1ccccc1)B(O)O

conformer	shape	ΔE (kcal/mol)
1	C1-N2-C4-S5 56°; S12-C13-C14-N15 -152°; C14-N15-C16-C17 -138°; S12-C13-B22-O23 -42°; C13-B22-O23-H48 9°; hydrogen bond O24-H···N15 1.88 Å	0.00
2	C1-N2-C4-S5 55°; S12-C13-C14-N15 -141°; C14-N15-C16-C17 139°; S12-C13-B22-O23 -45°; C13-B22-O23-H48 10°; hydrogen bond O24-H···N15 1.86 Å	0.03
3	C1-N2-C4-S5 175°; S12-C13-C14-N15 -131°; C14-N15-C16-C17 -138°; S12-C13-B22-O23 -60°; C13-B22-O23-H48 -179°; hydrogen bond O24-H···N15 1.82 Å	0.15
4	C1-N2-C4-S5 61°; S12-C13-C14-N15 -136°; C14-N15-C16-C17 -141°; S12-C13-B22-O23 135°; C13-B22-O23-H48 -5°; hydrogen bond O23-H···N15 1.84 Å	0.56